Electron affinities of radicals, computed (gas phase, 298.15 K, from a machine-learned potential, ±0.5 kcal/mol)

| radical | anion | electron affinity (kcal/mol) |
| --- | --- | --- |
| [CH2]C(=O)CCCCCc1ccccc1 | [CH2-]C(=O)CCCCCc1ccccc1 | 50.1 |
| CC(=O)[CH]CCCCc1ccccc1 | CC(=O)[CH-]CCCCc1ccccc1 | 48.1 |
| [CH2]C(=O)CCCCN=[N+]=[N-] | [CH2-]C(=O)CCCCN=[N+]=[N-] | 47.8 |
| CC(=O)[CH]CCCN=[N+]=[N-] | CC(=O)[CH-]CCCN=[N+]=[N-] | 46.1 |
| [CH2]C(=O)CCCCOC(C)=O | [CH2-]C(=O)CCCCOC(C)=O | 48.4 |
| CC(=O)[CH]CCCOC(C)=O | CC(=O)[CH-]CCCOC(C)=O | 45.2 |
| [CH2]C(=O)OCCCCC(C)=O | [CH2-]C(=O)OCCCCC(C)=O | 49.8 |
| CC(=O)CCCCOS([O])(=O)=O | CC(=O)CCCCOS(=O)(=O)[O-] | 115.9 |
| [CH2]C(=O)CCCCO[N+](=O)[O-] | [CH2-]C(=O)CCCCO[N+](=O)[O-] | 51.3 |
| CC(=O)[CH]CCCO[N+](=O)[O-] | CC(=O)[CH-]CCCO[N+](=O)[O-] | 49.4 |
| [CH2]C(=O)CCCCP(C)(C)=O | [CH2-]C(=O)CCCCP(C)(C)=O | 52.6 |
| CC(=O)[CH]CCCP(C)(C)=O | CC(=O)[CH-]CCCP(C)(C)=O | 51.5 |
| [CH2]C(=O)NCCCCC(=O)O | [CH2-]C(=O)NCCCCC(=O)O | 38.2 |
| CC(=O)[N]CCCCC(=O)O | CC(=O)[N-]CCCCC(=O)O | 69.6 |
| CC(=O)NCCC[CH]C(=O)O | CC(=O)NCCC[CH-]C(=O)O | 54.7 |
| CC(=O)NCCCCC([O])=O | CC(=O)NCCCCC(=O)[O-] | 93.1 |
| [CH2]C(=O)NCCCCC(C)(C)C | [CH2-]C(=O)NCCCCC(C)(C)C | 38.8 |
| CC(=O)[N]CCCCC(C)(C)C | CC(=O)[N-]CCCCC(C)(C)C | 64.1 |